# Calculated geometry of C=CCBCC(F)F, C5H9BF2 (gas phase, Å, at the energy minimum)

17
C5H9BF2
C 0.0866 -2.3583 0.1047
C 0.9627 -1.3771 0.3571
C 0.8410 -0.4371 1.5330
B -0.3082 0.2940 0.7729
C -0.0154 1.4514 -0.2518
C -0.9626 1.5290 -1.4095
F -0.7182 2.6353 -2.1698
F -0.7887 0.4546 -2.2317
H -0.7086 -2.5904 0.8004
H 0.1620 -2.9588 -0.7894
H 1.7228 -1.1518 -0.3797
H 1.7599 0.1216 1.6825
H 0.5466 -0.9595 2.4376
H -1.4354 -0.0432 0.9723
H -0.1381 2.3770 0.3256
H 1.0063 1.4585 -0.6342
H -2.0126 1.5548 -1.1202

Rotational constants (GHz): 3.892, 1.076, 0.915